**Bond strengths, calculated (isolated molecules, 298.15 K, some bonds left out, from a machine-learned potential, ±2 kJ/mol)**

Cc1c[nH]c2cc(C3CC3)ccc12

| bond | radicals formed | bond dissociation enthalpy (kJ/mol) |
| --- | --- | --- |
| C-H | Cc1c[nH]c2[c]c(C3CC3)ccc12 + [H] (hydrogen atom) | 473.5 |
| C-H | Cc1c[nH]c2cc(C3CC3)c[c]c12 + [H] (hydrogen atom) | 472.0 |
| C-C | Cc1c[nH]c2c[c]ccc12 + [CH]1CC1 | 470.1 |
| C-H | Cc1c[nH]c2cc(C3CC3)[c]cc12 + [H] (hydrogen atom) | 470.1 |
| C-C | [CH3] (methyl radical) + [c]1c[nH]c2cc(C3CC3)ccc12 | 462.0 |
| C-H | Cc1c[nH]c2cc(C3[CH]C3)ccc12 + [H] (hydrogen atom) | 451.5 |
| C-H | Cc1c[nH]c2cc([C]3CC3)ccc12 + [H] (hydrogen atom) | 404.6 |
| C-H | [CH2]c1c[nH]c2cc(C3CC3)ccc12 + [H] (hydrogen atom) | 372.2 |
| N-H | CC1=C[N]c2cc(C3CC3)ccc21 + [H] (hydrogen atom) | 370.4 |

CN(C)c1cc(C(N)=O)c(O)o1

| bond | radicals formed | bond dissociation enthalpy (kJ/mol) |
| --- | --- | --- |
| C-O | CN(C)c1cc(C(N)=O)[c]o1 + [OH] (hydroxyl radical) | 509.4 |
| C-C | CN(C)c1c[c]c(O)o1 + N[C]=O | 483.3 |
| C-H | CN(C)c1[c]c(C(N)=O)c(O)o1 + [H] (hydrogen atom) | 457.1 |
| C-N | C[N]C + NC(=O)c1c[c]oc1O | 440.8 |
| C-N | CN(C)c1cc([C]=O)c(O)o1 + [NH2] (amino radical) | 428.5 |
| C-H | [CH2]N(C)c1cc(C(N)=O)c(O)o1 + [H] (hydrogen atom) | 388.0 |
| O-H | CN(C)c1cc(C(N)=O)c([O])o1 + [H] (hydrogen atom) | 259.0 |
| C-N | [CH3] (methyl radical) + C[N]c1cc(C(N)=O)c(O)o1 | 244.3 |

Nc1cc(S(=O)(=O)NC2(NC3CCCCN3)CCNCNC2)[nH]n1

| bond | radicals formed | bond dissociation enthalpy (kJ/mol) |
| --- | --- | --- |
| C-H | Nc1[c]c(S(=O)(=O)NC2(NC3CCCCN3)CCNCNC2)[nH]n1 + [H] (hydrogen atom) | 511.3 |
| C-N | [NH2] (amino radical) + O=S(=O)(NC1(NC2CCCCN2)CCNCNC1)c1c[c]n[nH]1 | 458.2 |
| N-H | Nc1cc(S(=O)(=O)[N]C2(NC3CCCCN3)CCNCNC2)[nH]n1 + [H] (hydrogen atom) | 438.5 |
| C-H | Nc1cc(S(=O)(=O)NC2(NC3CCC[CH]N3)CCNCNC2)[nH]n1 + [H] (hydrogen atom) | 421.3 |
| C-H | Nc1cc(S(=O)(=O)NC2(NC3[CH]CCCN3)CCNCNC2)[nH]n1 + [H] (hydrogen atom) | 421.2 |
| C-H | Nc1cc(S(=O)(=O)NC2(NC3CC[CH]CN3)CCNCNC2)[nH]n1 + [H] (hydrogen atom) | 417.0 |
| C-H | Nc1cc(S(=O)(=O)NC2(NC3C[CH]CCN3)CCNCNC2)[nH]n1 + [H] (hydrogen atom) | 413.4 |
| N-H | Nc1cc(S(=O)(=O)NC2([N]C3CCCCN3)CCNCNC2)[nH]n1 + [H] (hydrogen atom) | 411.1 |
| N-H | Nc1cc(S(=O)(=O)NC2(NC3CCCCN3)CCNC[N]C2)[nH]n1 + [H] (hydrogen atom) | 409.9 |
| C-H | Nc1cc(S(=O)(=O)NC2(NC3CCCCN3)[CH]CNCNC2)[nH]n1 + [H] (hydrogen atom) | 408.8 |
| N-H | Nc1cc(S(=O)(=O)NC2(NC3CCCCN3)CC[N]CNC2)[nH]n1 + [H] (hydrogen atom) | 407.4 |
| C-H | Nc1cc(S(=O)(=O)NC2(NC3CCCCN3)C[CH]NCNC2)[nH]n1 + [H] (hydrogen atom) | 403.4 |
| N-H | Nc1cc(S(=O)(=O)NC2(NC3CCCC[N]3)CCNCNC2)[nH]n1 + [H] (hydrogen atom) | 400.0 |
| C-H | Nc1cc(S(=O)(=O)NC2(NC3CCCCN3)[CH]NCNCC2)[nH]n1 + [H] (hydrogen atom) | 393.0 |
| C-H | Nc1cc(S(=O)(=O)NC2(NC3CCCCN3)CCN[CH]NC2)[nH]n1 + [H] (hydrogen atom) | 391.4 |
| N-H | NC1=N[N]C(S(=O)(=O)NC2(NC3CCCCN3)CCNCNC2)=C1 + [H] (hydrogen atom) | 388.3 |
| C-H | Nc1cc(S(=O)(=O)NC2(N[C]3CCCCN3)CCNCNC2)[nH]n1 + [H] (hydrogen atom) | 384.5 |
| N-H | [NH]c1cc(S(=O)(=O)NC2(NC3CCCCN3)CCNCNC2)[nH]n1 + [H] (hydrogen atom) | 382.3 |
| C-N | [NH]S(=O)(=O)c1cc(N)n[nH]1 + C1CCC(N[C]2CCNCNC2)NC1 | 375.4 |
| C-S | Nc1c[c][nH]n1 + O=[S](=O)NC1(NC2CCCCN2)CCNCNC1 | 372.2 |
| C-N | Nc1cc(S(=O)(=O)N[C]2CCNCNC2)[nH]n1 + [NH]C1CCCCN1 | 344.6 |
| C-N | [NH]C1(NS(=O)(=O)c2cc(N)n[nH]2)CCNCNC1 + [CH]1CCCCN1 | 341.2 |
| N-S | Nc1cc([S](=O)=O)[nH]n1 + [NH]C1(NC2CCCCN2)CCNCNC1 | 321.6 |

CC(C)C(=O)CC(=O)O

| bond | radicals formed | bond dissociation enthalpy (kJ/mol) |
| --- | --- | --- |
| O-H | CC(C)C(=O)CC([O])=O + [H] (hydrogen atom) | 464.8 |
| C-O | CC(C)C(=O)C[C]=O + [OH] (hydroxyl radical) | 458.4 |
| C-H | [CH2]C(C)C(=O)CC(=O)O + [H] (hydrogen atom) | 425.1 |
| C-H | CC(C)C(=O)[CH]C(=O)O + [H] (hydrogen atom) | 381.3 |
| C-H | C[C](C)C(=O)CC(=O)O + [H] (hydrogen atom) | 367.7 |
| C-C | [CH2]C(=O)C(C)C + O=[C]O | 358.4 |
| C-C | C[CH]C (isopropyl radical) + O=[C]CC(=O)O | 350.3 |
| C-C | [CH3] (methyl radical) + C[CH]C(=O)CC(=O)O | 333.0 |
| C-C | CC(C)[C]=O + [CH2]C(=O)O | 327.4 |

OB(O)C=Cc1ccc(C(F)(F)F)cc1

| bond | radicals formed | bond dissociation enthalpy (kJ/mol) |
| --- | --- | --- |
| C-F | OB(O)C=Cc1ccc([C](F)F)cc1 + [F] (fluorine atom) | 489.7 |
| C-B | O[B]O + [CH]=Cc1ccc(C(F)(F)F)cc1 | 487.1 |
| O-H | [O]B(O)C=Cc1ccc(C(F)(F)F)cc1 + [H] (hydrogen atom) | 481.9 |
| C-C | [CH]=CB(O)O + FC(F)(F)c1cc[c]cc1 | 481.2 |
| C-H | OB(O)C=Cc1c[c]c(C(F)(F)F)cc1 + [H] (hydrogen atom) | 477.1 |
| C-H | OB(O)C=Cc1[c]cc(C(F)(F)F)cc1 + [H] (hydrogen atom) | 471.4 |
| C-C | OB(O)C=Cc1cc[c]cc1 + F[C](F)F | 463.1 |
| C-H | OB(O)[C]=Cc1ccc(C(F)(F)F)cc1 + [H] (hydrogen atom) | 438.3 |
| C-H | OB(O)C=[C]c1ccc(C(F)(F)F)cc1 + [H] (hydrogen atom) | 422.9 |

CC(=O)NC1CC1C

| bond | radicals formed | bond dissociation enthalpy (kJ/mol) |
| --- | --- | --- |
| C-H | CC(=O)NC1[CH]C1C + [H] (hydrogen atom) | 456.4 |
| C-H | C[C]1CC1NC(C)=O + [H] (hydrogen atom) | 447.0 |
| C-N | CC([NH])=O + CC1[CH]C1 | 435.8 |
| C-H | CC(=O)N[C]1CC1C + [H] (hydrogen atom) | 422.3 |
| N-H | CC(=O)[N]C1CC1C + [H] (hydrogen atom) | 417.3 |
| C-C | CC(=O)NC1[CH]C1 + [CH3] (methyl radical) | 416.7 |
| C-H | [CH2]C1CC1NC(C)=O + [H] (hydrogen atom) | 415.2 |
| C-H | [CH2]C(=O)NC1CC1C + [H] (hydrogen atom) | 411.4 |
| C-N | C[C]=O (acetyl radical) + CC1CC1[NH] | 380.3 |
| C-C | [CH3] (methyl radical) + CC1CC1N[C]=O | 367.7 |